# Conformers (calculated, isolated molecules, atoms numbered as in the SMILES, hydrogens last, ±0.004 eV)

## O=CN1CC[C@]1(/C=N\O)[N+](=O)[O-]

conformer: shape, energy above the lowest (eV)
1: O1-C2-N3-C4 17°; C5-C6-C7-N8 58°; C7-N8-O9-H19 178°; C5-C6-N10-O11 -121°, 0.000
2: O1-C2-N3-C4 158°; C5-C6-C7-N8 -46°; C7-N8-O9-H19 -177°; C5-C6-N10-O11 123°, 0.010
3: O1-C2-N3-C4 -16°; C5-C6-C7-N8 -179°; C7-N8-O9-H19 176°; C5-C6-N10-O11 -94°, 0.033
4: O1-C2-N3-C4 -9°; C5-C6-C7-N8 -64°; C7-N8-O9-H19 -178°; C5-C6-N10-O11 176°, 0.046
5: O1-C2-N3-C4 2°; C5-C6-C7-N8 -64°; C7-N8-O9-H19 -178°; C5-C6-N10-O11 178°, 0.048

## O=CN1CCC[C@H](S)[C@]2(S(=O)(=O)c3nc[nH]n3)CCC[C@]12F

1: O1-C2-N3-C4 7°; C6-C7-S8-H31 -48°; C7-C9-S10-O11 -158°; C9-S10-C13-N14 94°, 0.000
2: O1-C2-N3-C4 5°; C6-C7-S8-H31 131°; C7-C9-S10-O11 -156°; C9-S10-C13-N14 -71°, 0.014
3: O1-C2-N3-C4 5°; C6-C7-S8-H31 128°; C7-C9-S10-O11 80°; C9-S10-C13-N14 -105°, 0.015
4: O1-C2-N3-C4 -178°; C6-C7-S8-H31 -65°; C7-C9-S10-O11 80°; C9-S10-C13-N14 -104°, 0.084
5: O1-C2-N3-C4 4°; C6-C7-S8-H31 -66°; C7-C9-S10-O11 163°; C9-S10-C13-N14 -84°, 0.209

## O=CN1CCC[C@H](S)[C@@]2(S(=O)(=O)c3nc[nH]n3)CCC[C@@]12F

1: O1-C2-N3-C4 -5°; C6-C7-S8-H31 -67°; C7-C9-S10-O11 55°; C9-S10-C13-N14 105°, 0.000
2: O1-C2-N3-C4 -6°; C6-C7-S8-H31 59°; C7-C9-S10-O11 162°; C9-S10-C13-N14 76°, 0.002
3: O1-C2-N3-C4 -171°; C6-C7-S8-H31 -55°; C7-C9-S10-O11 -31°; C9-S10-C13-N14 72°, 0.076
4: O1-C2-N3-C4 -6°; C6-C7-S8-H31 -63°; C7-C9-S10-O11 162°; C9-S10-C13-N14 85°, 0.083
5: O1-C2-N3-C4 177°; C6-C7-S8-H31 59°; C7-C9-S10-O11 -65°; C9-S10-C13-N14 -103°, 0.111

## O=CN1CCC[C@H]2CCNC[C@]21C(=O)O

1: O1-C2-N3-C4 -160°; C11-C12-C13-O14 163°; C12-C13-O15-H31 -4°; C6 on C7 axial; C13 on C12 axial; N3 on C12 equatorial; hydrogen bond O15-H···N10 1.78 Å, 0.000
2: O1-C2-N3-C4 -165°; C11-C12-C13-O14 178°; C12-C13-O15-H31 179°; C6 on C7 axial; C13 on C12 axial; N3 on C12 equatorial, 0.041
3: O1-C2-N3-C4 -4°; C11-C12-C13-O14 97°; C12-C13-O15-H31 176°; C6 on C7 equatorial; C13 on C12 equatorial; N3 on C12 axial, 0.050
4: O1-C2-N3-C4 8°; C11-C12-C13-O14 -86°; C12-C13-O15-H31 8°; C6 on C7 equatorial; C13 on C12 equatorial; N3 on C12 axial, 0.070
5: O1-C2-N3-C4 169°; C11-C12-C13-O14 -125°; C12-C13-O15-H31 8°; C6 on C7 axial; C13 on C12 axial; N3 on C12 equatorial; hydrogen bond O15-H···O1 1.73 Å, 0.079

## O=CN1CCCNC1

1: O1-C2-N3-C4 -6°, 0.000
2: O1-C2-N3-C4 11°, 0.063
3: O1-C2-N3-C4 6°, 0.222
4: O1-C2-N3-C4 178°, 0.241
5: O1-C2-N3-C4 179°, 0.267

## O=CN1CCCc2c1n[nH]c2OC(=O)NO

1: O1-C2-N3-C4 1°; N10-C11-O12-C13 5°; C11-O12-C13-O14 -5°; O12-C13-N15-O16 158°; C13-N15-O16-H26 101°; hydrogen bond N10-H···O14 2.09 Å, 0.000
2: O1-C2-N3-C4 -1°; N10-C11-O12-C13 -3°; C11-O12-C13-O14 1°; O12-C13-N15-O16 29°; C13-N15-O16-H26 -110°; hydrogen bond N10-H···O14 2.08 Å, 0.014
3: O1-C2-N3-C4 1°; N10-C11-O12-C13 -1°; C11-O12-C13-O14 -2°; O12-C13-N15-O16 168°; C13-N15-O16-H26 5°; hydrogen bond N10-H···O14 2.10 Å; hydrogen bond O16-H···O14 2.04 Å, 0.019
4: O1-C2-N3-C4 2°; N10-C11-O12-C13 130°; C11-O12-C13-O14 1°; O12-C13-N15-O16 29°; C13-N15-O16-H26 -110°, 0.064
5: O1-C2-N3-C4 -1°; N10-C11-O12-C13 -130°; C11-O12-C13-O14 -1°; O12-C13-N15-O16 167°; C13-N15-O16-H26 9°; hydrogen bond O16-H···O14 2.04 Å, 0.066